## Enthalpies of isomers (calculated, gas phase, 298.15 K)

### C9H8N6O2 (±3 kJ/mol)

| isomer | ΔH relative to the lowest isomer listed (kJ/mol) |
| --- | --- |
| O=C(CC(=O)c1ncn[nH]1)Nc1ccncn1 | 0 |
| O=C(Nc1nnco1)Nc1ncnc2c1CC2 | 122 |
| CC(=O)c1nc[nH]c1NC(=O)c1ccnnn1 | 127 |
| CC(=O)O[C@H](c1ncncn1)c1nccnn1 | 144 |
| CC(=O)c1cnncc1NC(=O)n1cnnc1 | 147 |
| CC(=O)Nc1nc(/C=N\c2cncnc2)no1 | 165 |
| CCC(=O)c1cncnc1C(=O)c1nn[nH]n1 | 205 |
| C#Cc1nnc(C(=O)N(C)c2[nH]cnc2O)[nH]1 | 223 |
| O=C(O)CN(C#Cc1nc[nH]n1)c1ccn[nH]1 | 272 |
| O=C(Nc1nnnn1/C=N\O)c1ccccc1 | 292 |
| COc1cc(C(=O)Cc2nccnn2)nnn1 | 354 |
| C=Cc1nncc(Oc2nnn[nH]2)c1C(C)=O | 376 |

### C13H17N3O2 (±1.2 kJ/mol)

| isomer | ΔH relative to the lowest isomer listed (kJ/mol) |
| --- | --- |
| O=C(C[C@H]1CCN[C@H]2CCO[C@@H]12)c1cncnc1 | 0 |
| O=C(C[C@H]1CCN[C@H]2CCO[C@H]12)c1cncnc1 | 10 |
| O=C(C[C@H]1CCN[C@@H]2CCO[C@H]12)c1cncnc1 | 13 |
| O=C(C[C@H]1CCN[C@@H]2CCO[C@@H]12)c1cncnc1 | 17 |

### C9H13NO2 (±2 kJ/mol)

| isomer | ΔH relative to the lowest isomer listed (kJ/mol) |
| --- | --- |
| N[C@H](O)[C@@H](O)Cc1ccccc1 | 0 |
| Nc1ccc(C[C@H](O)CO)cc1 | 12 |
| CC(C)(C)[C@H](O)/C=C/C(=O)C#N | 114 |

### C12H11NO (±3 kJ/mol)

| isomer | ΔH relative to the lowest isomer listed (kJ/mol) |
| --- | --- |
| Cc1ccc(-c2cc[nH]c(=O)c2)cc1 | 0 |
| CC(C)c1ccc2cc(C#N)oc2c1 | 87 |
| CC(=O)C/C=C/c1ccc(C#N)cc1 | 105 |
| N#C[C@H]1C[C@H]1/C=C\Oc1ccccc1 | 236 |